## Conformers, calculated (gas phase, atoms numbered as in the SMILES, hydrogens last, machine-learned potential, ±0.004 eV)

### N#Cc1ccc(C=C=C[C@H]2CO2)cc1

{"conformer": "1", "shape": "C5-C6-C7-C8 1°; C8-C9-C10-C11 153°", "energy_above_the_lowest_ev": 0.000}
{"conformer": "2", "shape": "C5-C6-C7-C8 -176°; C8-C9-C10-C11 22°", "energy_above_the_lowest_ev": 0.041}
{"conformer": "3", "shape": "C5-C6-C7-C8 -4°; C8-C9-C10-C11 86°", "energy_above_the_lowest_ev": 0.114}
{"conformer": "4", "shape": "C5-C6-C7-C8 -178°; C8-C9-C10-C11 83°", "energy_above_the_lowest_ev": 0.119}

### N#Cc1ccc(C=C=CCF)cc1

{"conformer": "1", "shape": "C5-C6-C7-C8 179°; C8-C9-C10-F11 -119°", "energy_above_the_lowest_ev": 0.000}
{"conformer": "2", "shape": "C5-C6-C7-C8 -2°; C8-C9-C10-F11 -120°", "energy_above_the_lowest_ev": 0.010}
{"conformer": "3", "shape": "C5-C6-C7-C8 -174°; C8-C9-C10-F11 3°", "energy_above_the_lowest_ev": 0.047}

### NC(=O)C=C=COC(F)(F)F

{"conformer": "1", "shape": "H12-N1-C2-O3 -8°; N1-C2-C4-C5 9°; C5-C6-O7-C8 8°; C6-O7-C8-F9 177°", "energy_above_the_lowest_ev": 0.000}
{"conformer": "2", "shape": "H12-N1-C2-O3 171°; N1-C2-C4-C5 -9°; C5-C6-O7-C8 -111°; C6-O7-C8-F9 -178°", "energy_above_the_lowest_ev": 0.017}
{"conformer": "3", "shape": "H12-N1-C2-O3 -175°; N1-C2-C4-C5 1°; C5-C6-O7-C8 179°; C6-O7-C8-F9 60°", "energy_above_the_lowest_ev": 0.018}

### NC(=O)C=C=Cc1ccc(C(F)(F)F)cc1

{"conformer": "1", "shape": "H17-N1-C2-O3 -176°; N1-C2-C4-C5 -1°; C5-C6-C7-C8 179°; C9-C10-C11-F12 -93°", "energy_above_the_lowest_ev": 0.000}
{"conformer": "2", "shape": "H17-N1-C2-O3 -4°; N1-C2-C4-C5 -4°; C5-C6-C7-C8 -2°; C9-C10-C11-F12 -89°", "energy_above_the_lowest_ev": 0.000}
{"conformer": "3", "shape": "H17-N1-C2-O3 176°; N1-C2-C4-C5 0°; C5-C6-C7-C8 -1°; C9-C10-C11-F12 3°", "energy_above_the_lowest_ev": 0.003}
{"conformer": "4", "shape": "H17-N1-C2-O3 6°; N1-C2-C4-C5 178°; C5-C6-C7-C8 170°; C9-C10-C11-F12 -144°", "energy_above_the_lowest_ev": 0.090}

### NC=C=CCC(=O)O

{"conformer": "1", "shape": "H9-N1-C2-C3 17°; C3-C4-C5-C6 -128°; C4-C5-C6-O7 -11°; C5-C6-O8-H15 179°", "energy_above_the_lowest_ev": 0.000}
{"conformer": "2", "shape": "H9-N1-C2-C3 17°; C3-C4-C5-C6 132°; C4-C5-C6-O7 11°; C5-C6-O8-H15 -178°", "energy_above_the_lowest_ev": 0.006}
{"conformer": "3", "shape": "H9-N1-C2-C3 -142°; C3-C4-C5-C6 -130°; C4-C5-C6-O7 -12°; C5-C6-O8-H15 178°", "energy_above_the_lowest_ev": 0.006}
{"conformer": "4", "shape": "H9-N1-C2-C3 -142°; C3-C4-C5-C6 129°; C4-C5-C6-O7 11°; C5-C6-O8-H15 -179°", "energy_above_the_lowest_ev": 0.011}
{"conformer": "5", "shape": "H9-N1-C2-C3 -143°; C3-C4-C5-C6 -119°; C4-C5-C6-O7 125°; C5-C6-O8-H15 180°", "energy_above_the_lowest_ev": 0.023}

### NC=C=Cc1ccc(Cl)cc1

{"conformer": "1", "shape": "H12-N1-C2-C3 16°; C3-C4-C5-C6 -1°", "energy_above_the_lowest_ev": 0.000}
{"conformer": "2", "shape": "H12-N1-C2-C3 -144°; C3-C4-C5-C6 -178°", "energy_above_the_lowest_ev": 0.005}